Calculated geometry and vibrations of CCc1csc([C@@H](C)CC(F)(F)F)c1Cl, C10H12ClF3S (gas phase, Å, at the energy minimum):

27
CCc1csc([C@@H](C)CC(F)(F)F)c1Cl C10H12ClF3S
C 1.4712 -0.4383 -1.8040
H 0.4508 -2.5255 2.0916
C -1.0217 0.1002 3.7838
F -0.7332 1.1765 4.5265
H -1.8435 -0.6819 1.2559
H 2.3712 1.6006 -3.6609
H 1.4025 0.4303 -4.5581
C -0.7804 -0.8670 1.4224
C -0.2924 0.1470 2.4670
F -2.3514 0.0765 3.6223
C -0.5935 -2.3187 1.8520
H -0.6770 1.3334 -3.4669
H 0.2770 2.4918 -2.5863
C 0.3065 1.4884 -3.0171
H -1.1870 -2.5445 2.7339
C -0.0851 -0.5681 0.1253
H -0.8989 -2.9893 1.0506
H 1.2064 2.1535 -4.8604
F -0.6985 -0.9729 4.5199
H 0.7680 0.0028 2.6761
Cl -1.7449 1.4595 -0.5881
C 1.3854 1.4119 -4.0849
H 2.2752 -0.6239 -2.4955
S 1.3282 -1.4006 -0.3929
C 0.4835 0.4985 -1.9067
C -0.3938 0.4039 -0.7836
H -0.4247 1.1560 2.0782

Harmonic vibrations (cm^-1): 27, 28, 42, 83, 98, 133, 149, 159, 178, 220, 252, 275, 276, 294, 316, 354, 375, 418, 451, 524, 527, 544, 557, 570, 623, 658, 712, 745, 804, 810, 855, 883, 887, 918, 963, 1022, 1057, 1065, 1095, 1112, 1134, 1176, 1190, 1197, 1238, 1285, 1297, 1308, 1325, 1339, 1374, 1410, 1413, 1427, 1433, 1479, 1483, 1503, 1508, 1512, 1514, 1518, 1594, 3034, 3041, 3042, 3058, 3065, 3069, 3115, 3116, 3124, 3127, 3145, 3252
Zero-point energy: 5.573 eV
Entropy at 298.15 K (vibrations below 60 cm^-1 counted as 60): 529.1 J/(mol K)
Rotational constants (GHz): 0.890, 0.250, 0.216